Computed positions (Å), a relaxed molecule. Atoms in no particular order

11
C4H5ClO
H -0.280 1.751 -1.049
C -0.680 -0.428 -0.827
Cl -1.171 -1.605 1.693
H -0.190 1.076 1.352
H 0.717 -1.646 0.307
O -1.582 -0.801 -1.513
C 0.469 0.506 0.703
H 1.092 0.682 -1.419
H 1.491 0.575 1.055
C -0.076 -0.925 0.496
C 0.210 0.815 -0.795

Bonds of each atom but hydrogen, with their lengths:
C2: O6 1.193, C10 1.537, C11 1.529
Cl3: C10 1.759
O6: C2 1.193
C7: H4 1.086, H9 1.083, C10 1.545, C11 1.551
C10: C2 1.537, Cl3 1.759, H5 1.088, C7 1.545
C11: H1 1.087, C2 1.529, C7 1.551, H8 1.089

Double bond: C2=O6

SMILES: O=C1CC[C@H]1Cl

Atoms in the order of the SMILES: O6, C2, C11, C7, C10, Cl3